# Vibrations of c1ccc(C[C@@H]2Cc3ncncc3CN2)cc1, C14H15N3, calculated (isolated molecules, harmonic)

Frequencies (harmonic, cm-1): 35, 36, 51, 95, 142, 177, 228, 230, 278, 350, 362, 398, 412, 421, 479, 487, 516, 536, 601, 625, 629, 657, 713, 752, 761, 766, 810, 830, 861, 884, 897, 933, 936, 949, 990, 1002, 1007, 1018, 1020, 1050, 1053, 1075, 1094, 1109, 1136, 1172, 1178, 1189, 1199, 1205, 1221, 1232, 1236, 1262, 1280, 1290, 1312, 1334, 1348, 1359, 1368, 1392, 1418, 1439, 1463, 1482, 1489, 1491, 1502, 1505, 1533, 1609, 1632, 1632, 1654, 2915, 2941, 3038, 3040, 3076, 3090, 3096, 3152, 3167, 3172, 3186, 3190, 3196, 3208, 3512
Zero-point energy: 705 kJ/mol
Entropy at 298.15 K (vibrations below 60 cm^-1 counted as 60): 483.0 J/(mol K)
Rotational constants (GHz): 1.541, 0.210, 0.201